# Bond dissociation enthalpies (calculated, gas phase, 298.15 K, some bonds left out, machine-learned potential, ±0.5 kcal/mol)

## C=CN=CC=CC1CC1

bond: radicals formed, bond dissociation enthalpy (kcal/mol)
C-N: [CH]=C (vinyl radical) + [N]=CC=CC1CC1, 92.1
C-C: [CH]=NC=C + [CH]=CC1CC1, 108.2
C-C: [CH]=CC=NC=C + [CH]1CC1, 113.2
C-H: [CH]=CN=CC=CC1CC1 + [H] (hydrogen atom), 114.2
C-H: C=[C]N=CC=CC1CC1 + [H] (hydrogen atom), 93.4
C-H: C=CN=[C]C=CC1CC1 + [H] (hydrogen atom), 98.8
C-H: C=CN=C[C]=CC1CC1 + [H] (hydrogen atom), 112.7
C-H: C=CN=CC=[C]C1CC1 + [H] (hydrogen atom), 108.8
C-H: C=CN=CC=C[C]1CC1 + [H] (hydrogen atom), 89.9
C-H: C=CN=CC=CC1[CH]C1 + [H] (hydrogen atom), 108.6

## CC#CC=CC=N

C-C: [CH3] (methyl radical) + [C]#CC=CC=N, 123.8
C-C: [C]#CC + [CH]=CC=N, 138.8
C-C: [CH]=CC#CC + [CH]=N, 105.8
C-H: [CH2]C#CC=CC=N + [H] (hydrogen atom), 86.5
C-H: CC#C[C]=CC=N + [H] (hydrogen atom), 101.2
C-H: CC#CC=[C]C=N + [H] (hydrogen atom), 108.8
C-H: CC#CC=C[C]=N + [H] (hydrogen atom), 90.8
N-H: CC#CC=CC=[N] + [H] (hydrogen atom), 90.8

## CC(=O)C=CC=N

C-C: [CH3] (methyl radical) + N=CC=C[C]=O, 85.3
C-C: C[C]=O (acetyl radical) + [CH]=CC=N, 96.3
C-C: [CH]=CC(C)=O + [CH]=N, 102.8
C-H: [CH2]C(=O)C=CC=N + [H] (hydrogen atom), 96.6
C-H: CC(=O)[C]=CC=N + [H] (hydrogen atom), 111.9
C-H: CC(=O)C=[C]C=N + [H] (hydrogen atom), 105.5
C-H: CC(=O)C=C[C]=N + [H] (hydrogen atom), 97.7
N-H: CC(=O)C=CC=[N] + [H] (hydrogen atom), 91.8

## CC(=O)C=CC=NC#N

C-C: [CH3] (methyl radical) + N#CN=CC=C[C]=O, 86.2
C-C: C[C]=O (acetyl radical) + [CH]=CC=NC#N, 95.5
C-C: [CH]=CC(C)=O + [CH]=NC#N, 109.1
C-N: CC(=O)C=CC=[N] + [C]#N, 103.5
C-H: [CH2]C(=O)C=CC=NC#N + [H] (hydrogen atom), 96.6
C-H: CC(=O)[C]=CC=NC#N + [H] (hydrogen atom), 110.5
C-H: CC(=O)C=[C]C=NC#N + [H] (hydrogen atom), 102.2
C-H: CC(=O)C=C[C]=NC#N + [H] (hydrogen atom), 102.5

## CC(=O)CC=CC=N

C-C: [CH3] (methyl radical) + N=CC=CC[C]=O, 84.8
C-C: C[C]=O (acetyl radical) + [CH2]C=CC=N, 65.1
C-C: [CH2]C(C)=O + [CH]=CC=N, 96.1
C-C: [CH]=CCC(C)=O + [CH]=N, 104.0
C-H: [CH2]C(=O)CC=CC=N + [H] (hydrogen atom), 96.6
C-H: CC(=O)[CH]C=CC=N + [H] (hydrogen atom), 78.2
C-H: CC(=O)C[C]=CC=N + [H] (hydrogen atom), 109.6
C-H: CC(=O)CC=[C]C=N + [H] (hydrogen atom), 106.7
C-H: CC(=O)CC=C[C]=N + [H] (hydrogen atom), 97.1
N-H: CC(=O)CC=CC=[N] + [H] (hydrogen atom), 91.3

## CC(=O)OC=CC=N

C-C: [CH3] (methyl radical) + N=CC=CO[C]=O, 96.2
C-O: C[C]=O (acetyl radical) + N=CC=C[O], 71.6
C-O: CC([O])=O + [CH]=CC=N, 100.6
C-C: [CH]=COC(C)=O + [CH]=N, 105.6
C-H: [CH2]C(=O)OC=CC=N + [H] (hydrogen atom), 98.3
C-H: CC(=O)O[C]=CC=N + [H] (hydrogen atom), 112.7
C-H: CC(=O)OC=[C]C=N + [H] (hydrogen atom), 109.8
C-H: CC(=O)OC=C[C]=N + [H] (hydrogen atom), 95.8
N-H: CC(=O)OC=CC=[N] + [H] (hydrogen atom), 90.9

## CC(=O)OC=CC=NF

C-C: [CH3] (methyl radical) + O=[C]OC=CC=NF, 97.5
C-O: C[C]=O (acetyl radical) + [O]C=CC=NF, 71.3
C-O: CC([O])=O + [CH]=CC=NF, 101.8
F-N: CC(=O)OC=CC=[N] + [F] (fluorine atom), 68.9
C-H: [CH2]C(=O)OC=CC=NF + [H] (hydrogen atom), 98.3
C-H: CC(=O)O[C]=CC=NF + [H] (hydrogen atom), 113.8
C-H: CC(=O)OC=[C]C=NF + [H] (hydrogen atom), 114.9

## CC(C)(C)C=CC=N

C-C: [CH3] (methyl radical) + C[C](C)C=CC=N, 69.2
C-C: C[C](C)C (tert-butyl radical) + [CH]=CC=N, 99.4
C-C: [CH]=CC(C)(C)C + [CH]=N, 103.7
C-H: [CH2]C(C)(C)C=CC=N + [H] (hydrogen atom), 103.1
C-H: CC(C)(C)[C]=CC=N + [H] (hydrogen atom), 108.6
C-H: CC(C)(C)C=[C]C=N + [H] (hydrogen atom), 105.5
C-H: CC(C)(C)C=C[C]=N + [H] (hydrogen atom), 96.7
N-H: CC(C)(C)C=CC=[N] + [H] (hydrogen atom), 91.0